Enthalpies of isomers (calculated, isolated molecules, 298.15 K)

C14H13NO2 (±1.1 kJ/mol):

isomer: relative enthalpy (kJ/mol)
- C#CC[C@H]1C(=O)NC(=O)[C@H]1c1ccc(C)cc1: 6
- C#CC[C@H]1C(=O)NC(=O)[C@@H]1c1ccc(C)cc1: 0

C6H9NO2 (±1.7 kJ/mol):

- C#CCOC(=N)CCO: 101
- C#CCCOC(=N)CO: 91
- C#CCC(=N)OCCO: 82
- C#CCCC(=N)OCO: 58
- C#CCNC(=O)OCC: 0

C17H26F2O3S (±1.4 kJ/mol):

- C=C[C@H]1C[C@H](C(F)F)C[C@H](OCC)[C@@H]1C(=O)O[C@H]1CCCCS1: 14
- C=C[C@H]1C[C@H](C(F)F)C[C@@H](OCC)[C@H]1C(=O)O[C@@H]1CCCCS1: 14
- C=C[C@H]1C[C@H](C(F)F)C[C@H](OCC)[C@H]1C(=O)O[C@H]1CCCCS1: 7
- C=C[C@H]1C[C@H](C(F)F)C[C@@H](OCC)[C@@H]1C(=O)O[C@H]1CCCCS1: 0

C20H31N3O (±1.4 kJ/mol):

- CN([C@H]1CCC[C@H](NCc2ccccc2)[C@@H]2C[C@H]21)[C@@H]1CCNCO1: 51
- CN([C@H]1CCC[C@@H](NCc2ccccc2)[C@H]2C[C@@H]21)[C@@H]1CCNCO1: 30
- CN([C@H]1CCC[C@H](NCc2ccccc2)[C@H]2C[C@H]21)[C@@H]1CCNCO1: 0

C13H15BrO (±1 kJ/mol):

- O=C1CC[C@H](Cc2ccccc2)C[C@@H]1Br: 7
- O=C1CC[C@H](Cc2ccccc2)C[C@H]1Br: 0

C11H15NO5 (±1.1 kJ/mol):

- COCC[C@H](O)[C@@H](O)c1ccc([N+](=O)[O-])cc1: 2
- COCC[C@H](O)[C@H](O)c1ccc([N+](=O)[O-])cc1: 0

C14H17NSi (±3 kJ/mol):

- C=C[C@H]([SiH3])C[C@@H](C=C)c1ccc(C#N)cc1: 250
- C=C(/C=C/[Si](C)(C)C)c1ccc(C#N)cc1: 95
- C[Si](C)(C)/C=C/c1ccc2cnccc2c1: 17
- C[Si](C)(C)c1ncccc1-c1ccccc1: 0

C9H10N6OS (±3 kJ/mol):

- c1nc(/N=N/[C@H]2CCCSC2)nc2nonc12: 379
- CC(C)N(C(=O)c1cnns1)c1cnncn1: 178
- C#Cc1nc([C@](O)(CN)Cc2nc[nH]n2)ns1: 155
- CSc1nnc(C(N)=O)c2cncc(NN)c12: 108
- CNc1cnccc1[C@H](C(N)=O)c1nnns1: 60
- O=C(NCn1nnnc1S)Nc1ccccc1: 38
- CSc1nncc(CNC(=O)c2ncc[nH]2)n1: 28
- O=C(Nc1cnc[nH]1)[C@H]1CCc2n[nH]nc2S1: 0